Isomers, calculated (gas phase, 298.15 K)

**C7H10NPS (±0.2 kcal/mol)**

isomer,relative enthalpy (kcal/mol)
CP(C)/C=C/c1cncs1,0.0
CP(C)/C=C\c1cncs1,1.6

**C11H13N (±0.2 kcal/mol)**

isomer,relative enthalpy (kcal/mol)
c1cc2c(cn1)C[C@@H]1CCC[C@H]21,0.0
c1cc2c(cn1)C[C@@H]1CCC[C@@H]21,10.1

**C8H16N2O (±0.5 kcal/mol)**

isomer,relative enthalpy (kcal/mol)
CN(C)[C@@]1(C=O)CCCCN1,40.1
CCC1CCN(C(N)=O)CC1,0.0
C1CC[C@@H]2OCNC[C@H]2NC1,36.0